## Conformers (computed, gas phase, atoms numbered as in the SMILES, hydrogens last, machine-learned potential, ±0.004 eV)

### C#CCCC(=O)O[C@H](Cl)C=C

conformer: shape | ΔE (eV)
- 1: C2-C3-C4-C5 -180°; C3-C4-C5-O6 -3°; C4-C5-O7-C8 177°; C5-O7-C8-Cl9 -85°; O7-C8-C10-C11 -126° | 0.000
- 2: C2-C3-C4-C5 -180°; C3-C4-C5-O6 -3°; C4-C5-O7-C8 177°; C5-O7-C8-Cl9 -84°; O7-C8-C10-C11 -3° | 0.008
- 3: C2-C3-C4-C5 -69°; C3-C4-C5-O6 -24°; C4-C5-O7-C8 175°; C5-O7-C8-Cl9 -84°; O7-C8-C10-C11 -4° | 0.024
- 4: C2-C3-C4-C5 70°; C3-C4-C5-O6 22°; C4-C5-O7-C8 180°; C5-O7-C8-Cl9 -85°; O7-C8-C10-C11 -127° | 0.035
- 5: C2-C3-C4-C5 179°; C3-C4-C5-O6 -4°; C4-C5-O7-C8 180°; C5-O7-C8-Cl9 -146°; O7-C8-C10-C11 -117° | 0.051

### O=C(O)/C=C/C=C/CF

- 1: O1-C2-O3-H10 0°; O1-C2-C4-C5 0°; C4-C5-C6-C7 180°; C6-C7-C8-F9 0° | 0.000
- 2: O1-C2-O3-H10 0°; O1-C2-C4-C5 180°; C4-C5-C6-C7 -180°; C6-C7-C8-F9 0° | 0.018
- 3: O1-C2-O3-H10 0°; O1-C2-C4-C5 1°; C4-C5-C6-C7 -31°; C6-C7-C8-F9 -1° | 0.137
- 4: O1-C2-O3-H10 0°; O1-C2-C4-C5 179°; C4-C5-C6-C7 30°; C6-C7-C8-F9 2° | 0.148
- 5: O1-C2-O3-H10 -180°; O1-C2-C4-C5 0°; C4-C5-C6-C7 -180°; C6-C7-C8-F9 0° | 0.229

### COc1cc2c(cn1)[C@H](NC(C)=O)[C@H]2N

- 1: C1-O2-C3-C4 -180°; C6-C9-N10-C11 -164°; C9-N10-C11-C12 177°; C9-C14-N15-H27 53° | 0.000
- 2: C1-O2-C3-C4 179°; C6-C9-N10-C11 -164°; C9-N10-C11-C12 178°; C9-C14-N15-H27 -72° | 0.055
- 3: C1-O2-C3-C4 -179°; C6-C9-N10-C11 79°; C9-N10-C11-C12 -174°; C9-C14-N15-H27 -71° | 0.115
- 4: C1-O2-C3-C4 -179°; C6-C9-N10-C11 135°; C9-N10-C11-C12 178°; C9-C14-N15-H27 179° | 0.121
- 5: C1-O2-C3-C4 -179°; C6-C9-N10-C11 -53°; C9-N10-C11-C12 -179°; C9-C14-N15-H27 70° | 0.133